# Calculated geometry (gas phase, Å, at the energy minimum)

16
C6H8N2
H -1.244 -0.834 -3.962
C 0.103 -0.003 0.200
C -0.731 -0.602 -2.012
C 0.034 0.685 1.347
N 2.950 -1.117 1.990
H 0.086 -1.304 -2.120
H -2.256 0.182 -3.104
C 2.096 -0.373 2.221
C 1.007 0.565 2.489
H 1.450 1.535 2.719
H -0.772 1.392 1.505
H 0.916 -0.709 0.059
H 0.495 0.236 3.395
H -1.660 0.828 -0.775
N -1.632 -0.607 -3.064
C -0.841 0.126 -0.887
SMILES: N#CC/C=C/C=C/N

16
C6H8N2
H -0.415 -2.454 -0.276
N -2.462 0.353 2.262
C -1.712 1.131 1.852
H 0.933 2.151 -0.099
N 0.102 -2.616 -1.122
H 1.741 -1.987 -2.224
C 0.189 1.475 0.307
C -0.745 2.087 1.315
H -0.614 -0.442 0.323
C 1.059 -0.371 -1.071
H -1.300 2.916 0.871
C 1.025 -1.652 -1.486
C 0.151 0.200 -0.101
H -0.184 2.505 2.153
H 0.416 -3.566 -1.205
H 1.815 0.271 -1.500
SMILES: N#CC/C=C/C=C\N

16
C6H8N2
H 0.825 -1.952 1.560
C -0.108 1.652 0.493
H 0.003 2.552 1.081
C 0.523 1.624 -0.695
H -1.975 0.994 1.383
H 1.236 -0.651 0.441
C -0.824 -0.692 1.053
C 0.302 -2.308 -0.416
H -1.614 -1.330 1.426
N 0.494 0.599 -1.622
C 0.470 -1.377 0.704
C -1.029 0.631 0.996
H -0.289 -0.033 -1.563
N 0.127 -3.033 -1.299
H 1.155 2.457 -0.973
H 0.704 0.867 -2.566
SMILES: N#CC/C=C\C=C/N